## Reaction enthalpies from bond strengths (calculated, gas phase, 298.15 K, bond dissociation enthalpies in kcal/mol, ±0.7 kcal/mol)

CC(=O)ON1CCC(S(C)(=O)=O)CC1=O + N → CS(=O)(=O)C1CCN(N)C(=O)C1 + CC(=O)O
Broken: N-O in CC(=O)ON1CCC(S(C)(=O)=O)CC1=O 61.3, N-H in N 107.2
Formed: N-N in CS(=O)(=O)C1CCN(N)C(=O)C1 76.3, O-H in CC(=O)O 109.3
ΔH = 168.5 - 185.6 = -17.1 kcal/mol

CC(C)(C)C1CCN(Cc2ccccc2)C(=O)C1 + ClCl → CC(C)(C)C1CC(=O)N(Cc2ccccc2)CC1Cl + Cl
Broken: C-H in CC(C)(C)C1CCN(Cc2ccccc2)C(=O)C1 99.2, Cl-Cl in ClCl 57.8
Formed: C-Cl in CC(C)(C)C1CC(=O)N(Cc2ccccc2)CC1Cl 83.4, H-Cl in Cl 103.0
ΔH = 157.0 - 186.4 = -29.4 kcal/mol

CC(C)(C)C1CCN(c2ccccc2)C(=O)C1 + CCl → C + CC(C)(C)C1CCN(c2ccccc2Cl)C(=O)C1
Broken: H-C in CC(C)(C)C1CCN(c2ccccc2)C(=O)C1 111.8, C-Cl in CCl 83.6
Formed: H-C in C 104.7, C-Cl in CC(C)(C)C1CCN(c2ccccc2Cl)C(=O)C1 96.0
ΔH = 195.4 - 200.7 = -5.3 kcal/mol